A relaxed molecule: calculated positions (Å); atoms in the order of the SMILES, hydrogens last

**CC(C)(C)[C@@](N)(C#N)CCCO**

Bonds of each atom but hydrogen, with their lengths:
C1: C2 1.530, H13 1.090, H14 1.090, H15 1.088
C2: C1 1.530, C3 1.527, C4 1.532, C5 1.565
C3: C2 1.527, H16 1.090, H17 1.089, H18 1.088
C4: C2 1.532, H19 1.090, H20 1.090, H21 1.090
C5: C2 1.565, N6 1.461, C7 1.489, C9 1.536
N6: C5 1.461, H22 1.010, H23 1.011
C7: C5 1.489, N8 1.158
N8: C7 1.158
C9: C5 1.536, C10 1.525, H24 1.091, H25 1.091
C10: C9 1.525, C11 1.512, H26 1.091, H27 1.091
C11: C10 1.512, O12 1.419, H28 1.095, H29 1.094
O12: C11 1.419, H30 0.958

30
CC(C)(C)[C@@](N)(C#N)CCCO
C 1.784 -1.635 -0.179
C 1.611 -0.136 -0.431
C 2.212 0.645 0.736
C 2.373 0.227 -1.709
C 0.099 0.229 -0.607
N -0.025 1.643 -0.952
C -0.454 -0.624 -1.695
N -0.894 -1.256 -2.560
C -0.729 -0.035 0.659
C -2.211 0.296 0.520
C -2.989 -0.198 1.719
O -4.334 0.227 1.564
H 2.847 -1.861 -0.098
H 1.377 -2.231 -0.996
H 1.311 -1.950 0.749
H 3.293 0.503 0.740
H 1.835 0.295 1.696
H 2.002 1.709 0.644
H 3.400 -0.129 -1.629
H 1.927 -0.237 -2.589
H 2.418 1.306 -1.859
H 0.397 1.826 -1.851
H -1.001 1.892 -1.038
H -0.298 0.564 1.462
H -0.623 -1.086 0.931
H -2.364 1.374 0.448
H -2.628 -0.161 -0.379
H -2.929 -1.290 1.772
H -2.557 0.210 2.638
H -4.851 -0.122 2.291